Electron affinities of radicals (computed, isolated molecules, 298.15 K, ±0.5 kcal/mol):

radical: anion; electron affinity (kcal/mol)
- BrC1=C[N]c2cc(Br)ccc21: Brc1ccc2c(Br)c[n-]c2c1; 68.1
- C[N]CC#N: C[N-]CC#N; 33.9
- CN[CH]C#N: CN[CH-]C#N; 21.9
- [C]#CCOC(=O)C(N)SC: [C-]#CCOC(=O)C(N)SC; 80.8
- C#CCOC(=O)[C](N)SC: C#CCOC(=O)[C-](N)SC; 32.9